# Bond dissociation enthalpies (calculated, gas phase, 298.15 K, ±2 kJ/mol)

## CC(C)CNC(=O)NCC(C)C

bond: radicals formed; bond dissociation enthalpy (kJ/mol)
C-C: isopropyl radical, C[CH]C + [CH2]NC(=O)NCC(C)C; 344.3
C-C: methyl radical, [CH3] + C[CH]CNC(=O)NCC(C)C; 372.7
C-N: [CH2]C(C)C + CC(C)CNC([NH])=O; 378.3
C-N: CC(C)C[NH] + CC(C)CN[C]=O; 390.5
C-H: CC(C)[CH]NC(=O)NCC(C)C + hydrogen atom, [H]; 391.2
C-H: C[C](C)CNC(=O)NCC(C)C + hydrogen atom, [H]; 407.1
N-H: CC(C)C[N]C(=O)NCC(C)C + hydrogen atom, [H]; 422.0
C-H: [CH2]C(C)CNC(=O)NCC(C)C + hydrogen atom, [H]; 425.4

## CSN1CCOC(C(F)(F)F)C1

C-S: methyl radical, [CH3] + FC(F)(F)C1CN([S])CCO1; 248.2
N-S: C[S] + FC(F)(F)C1C[N]CCO1; 260.3
C-H: CSN1[CH]COC(C(F)(F)F)C1 + hydrogen atom, [H]; 394.2
C-H: [CH2]SN1CCOC(C(F)(F)F)C1 + hydrogen atom, [H]; 395.5
C-H: CSN1[CH]C(C(F)(F)F)OCC1 + hydrogen atom, [H]; 396.1
C-C: CSN1C[CH]OCC1 + F[C](F)F; 402.1
C-H: CSN1CCO[C](C(F)(F)F)C1 + hydrogen atom, [H]; 405.6
C-H: CSN1C[CH]OC(C(F)(F)F)C1 + hydrogen atom, [H]; 411.0
C-F: CSN1CCOC([C](F)F)C1 + fluorine atom, [F]; 532.5